Computed reaction energies (gas phase, 298.15 K, from a machine-learned potential, ±0.8 kcal/mol):

reaction                                                                                 type                                             reaction enthalpy (kcal/mol)  ΔG (kcal/mol)
CP(C)(=O)c1cccc(CC#N)c1 + ClCl ⇌ CP(=O)(CCl)c1cccc(CC#N)c1 + Cl                          chlorination of a saturated carbon               -24.1                         -23.3
CP(C)(=O)c1cccc(CC#N)c1 + O[N+](=O)[O-] ⇌ CP(C)(=O)c1cccc(CC#N)c1[N+](=O)[O-] + O        nitration of the aromatic ring with nitric acid  -24.2                         -22.3
CP(C)(=O)c1cccc(CC#N)c1 + C ⇌ CC#N + Cc1cccc(P(C)(C)=O)c1                                exchange of groups with methane                  0.5                           -1.4
CP(C)(=O)c1cccc(CC#N)c1 + ClCl ⇌ CP(C)(=O)c1cccc(C(Cl)C#N)c1 + Cl                        chlorination of a saturated carbon               -22.8                         -22.0
CP(C)(=O)c1cccc(CC#N)c1 + ClCl ⇌ CP(C)(=O)c1ccc(Cl)c(CC#N)c1 + Cl                        chlorination of the aromatic ring                -29.8                         -29.1
CP(C)(=O)c1cccc(CC#N)c1 + C ⇌ C#N + CCc1cccc(P(C)(C)=O)c1                                exchange of groups with methane                  8.5                           8.0
CP(C)(=O)c1cccc(CC#N)c1 + O ⇌ CP(C)(=O)c1cccc(CC(N)=O)c1                                 addition of water to the C≡N bond                -18.1                         -6.9
CP(C)(=O)c1cccc(CC#N)c1 + O[N+](=O)[O-] ⇌ CP(C)(=O)c1ccc([N+](=O)[O-])c(CC#N)c1 + O      nitration of the aromatic ring with nitric acid  -26.9                         -25.0
CP(C)(=O)c1cccc(CC(=O)O)c1 + ClCl ⇌ CP(C)(=O)c1cccc(C(Cl)C(=O)O)c1 + Cl                  chlorination of a saturated carbon               -25.0                         -24.3
CP(C)(=O)c1cccc(CC(=O)O)c1 + C ⇌ CCc1cccc(P(C)(C)=O)c1 + O=CO                            exchange of groups with methane                  8.3                           6.1
CP(C)(=O)c1cccc(CC(=O)O)c1 + C ⇌ CC(=O)O + Cc1cccc(P(C)(C)=O)c1                          exchange of groups with methane                  0.9                           -2.5
CP(C)(=O)c1cccc(CC(=O)O)c1 + CN ⇌ CNC(=O)Cc1cccc(P(C)(C)=O)c1 + O                        condensation of the acid with methylamine        -7.6                          -6.9
CP(C)(=O)c1cccc(CC(=O)O)c1 + CO ⇌ COC(=O)Cc1cccc(P(C)(C)=O)c1 + O                        esterification with methanol                     -5.3                          -3.9
CP(C)(=O)c1cccc(CC(=O)O)c1 + ClCl ⇌ CP(C)(=O)c1cc(Cl)cc(CC(=O)O)c1 + Cl                  chlorination of the aromatic ring                -28.7                         -28.1
CP(C)(=O)c1cccc(CC(=O)O)c1 + O[N+](=O)[O-] ⇌ CP(C)(=O)c1cccc(CC(=O)O)c1[N+](=O)[O-] + O  nitration of the aromatic ring with nitric acid  -25.8                         -23.5
CP(C)(=O)c1cccc(CC(=O)O)c1 ⇌ Cc1cccc(P(C)(C)=O)c1 + O=C=O                                loss of carbon dioxide                           -8.2                          -19.6